**Effects of one substituent, computed (isolated molecules)**

Length of the C=O bond:

substituent: molecule | length of the C=O bond (Å)
acetoxy: CC(=O)OCC(=O)N(C)CC(N)=O | 1.217
methoxycarbonyl: COC(=O)CC(=O)N(C)CC(N)=O | 1.220
acetamido: CC(=O)NCC(=O)N(C)CC(N)=O | 1.220
acetyl: CC(=O)CC(=O)N(C)CC(N)=O | 1.221
benzyl: CN(CC(N)=O)C(=O)CCc1ccccc1 | 1.223
methylsulfonyl: CN(CC(N)=O)C(=O)CS(C)(=O)=O | 1.224
nitro: CN(CC(N)=O)C(=O)C[N+](=O)[O-] | 1.225
cyano: CN(CC(N)=O)C(=O)CC#N | 1.226
carbamoyl: CN(CC(N)=O)C(=O)CC(N)=O | 1.226
trifluoromethyl: CN(CC(N)=O)C(=O)CC(F)(F)F | 1.227
ethynyl: C#CCC(=O)N(C)CC(N)=O | 1.228
bromo: CN(CC(N)=O)C(=O)CBr | 1.228
chloro: CN(CC(N)=O)C(=O)CCl | 1.229
methyl: CCC(=O)N(C)CC(N)=O | 1.229
formyl: CN(CC(N)=O)C(=O)CC=O | 1.229
H: CC(=O)N(C)CC(N)=O | 1.229
amino: CN(CC(N)=O)C(=O)CN | 1.229
fluoro: CN(CC(N)=O)C(=O)CF | 1.230
ethyl: CCCC(=O)N(C)CC(N)=O | 1.230
isopropyl: CC(C)CC(=O)N(C)CC(N)=O | 1.230
vinyl: C=CCC(=O)N(C)CC(N)=O | 1.230
mercapto: CN(CC(N)=O)C(=O)CS | 1.230
methoxy: COCC(=O)N(C)CC(N)=O | 1.231
phenyl: CN(CC(N)=O)C(=O)Cc1ccccc1 | 1.231
dimethylamino: CN(C)CC(=O)N(C)CC(N)=O | 1.231
methylthio: CSCC(=O)N(C)CC(N)=O | 1.232
cyclopropyl: CN(CC(N)=O)C(=O)CC1CC1 | 1.232
tert-butyl: CN(CC(N)=O)C(=O)CC(C)(C)C | 1.232
hydroxy: CN(CC(N)=O)C(=O)CO | 1.232
aminomethyl: CN(CC(N)=O)C(=O)CCN | 1.233
hydroxymethyl: CN(CC(N)=O)C(=O)CCO | 1.236
carboxy: CN(CC(N)=O)C(=O)CC(=O)O | 1.242

Length of the N-S bond:

substituent: molecule | length of the N-S bond (Å)
carbamoyl: NC(=O)CS(=O)(=O)NCS | 1.614
nitro: O=[N+]([O-])CS(=O)(=O)NCS | 1.620
methylsulfonyl: CS(=O)(=O)CS(=O)(=O)NCS | 1.621
cyano: N#CCS(=O)(=O)NCS | 1.622
dimethylamino: CN(C)CS(=O)(=O)NCS | 1.622
chloro: O=S(=O)(CCl)NCS | 1.624
formyl: O=CCS(=O)(=O)NCS | 1.626
acetyl: CC(=O)CS(=O)(=O)NCS | 1.626
acetoxy: CC(=O)OCS(=O)(=O)NCS | 1.627
methoxycarbonyl: COC(=O)CS(=O)(=O)NCS | 1.628
carboxy: O=C(O)CS(=O)(=O)NCS | 1.630
fluoro: O=S(=O)(CF)NCS | 1.630
acetamido: CC(=O)NCS(=O)(=O)NCS | 1.631
bromo: O=S(=O)(CBr)NCS | 1.631
methoxy: COCS(=O)(=O)NCS | 1.632
benzyl: O=S(=O)(CCc1ccccc1)NCS | 1.632
hydroxy: O=S(=O)(CO)NCS | 1.632
trifluoromethyl: O=S(=O)(CC(F)(F)F)NCS | 1.632
mercapto: O=S(=O)(CS)NCS | 1.636
ethynyl: C#CCS(=O)(=O)NCS | 1.636
aminomethyl: NCCS(=O)(=O)NCS | 1.637
methylthio: CSCS(=O)(=O)NCS | 1.638
hydroxymethyl: O=S(=O)(CCO)NCS | 1.639
phenyl: O=S(=O)(Cc1ccccc1)NCS | 1.642
vinyl: C=CCS(=O)(=O)NCS | 1.642
H: CS(=O)(=O)NCS | 1.645
ethyl: CCCS(=O)(=O)NCS | 1.647
tert-butyl: CC(C)(C)CS(=O)(=O)NCS | 1.647
isopropyl: CC(C)CS(=O)(=O)NCS | 1.647
cyclopropyl: O=S(=O)(CC1CC1)NCS | 1.648
methyl: CCS(=O)(=O)NCS | 1.649
amino: NCS(=O)(=O)NCS | 1.652

Length of the N:O bond:

substituent: molecule | length of the N:O bond (Å)
formyl: COc1cc(C=O)on1 | 1.391
carboxy: COc1cc(C(=O)O)on1 | 1.391
cyano: COc1cc(C#N)on1 | 1.393
methoxycarbonyl: COC(=O)c1cc(OC)no1 | 1.393
acetyl: COc1cc(C(C)=O)on1 | 1.393
ethynyl: C#Cc1cc(OC)no1 | 1.394
hydroxymethyl: COc1cc(CO)on1 | 1.398
carbamoyl: COc1cc(C(N)=O)on1 | 1.398
trifluoromethyl: COc1cc(C(F)(F)F)on1 | 1.398
phenyl: COc1cc(-c2ccccc2)on1 | 1.399
H: COc1ccon1 | 1.399
methylsulfonyl: COc1cc(S(C)(=O)=O)on1 | 1.400
nitro: COc1cc([N+](=O)[O-])on1 | 1.400
vinyl: C=Cc1cc(OC)no1 | 1.400
tert-butyl: COc1cc(C(C)(C)C)on1 | 1.402
cyclopropyl: COc1cc(C2CC2)on1 | 1.402
methyl: COc1cc(C)on1 | 1.402
benzyl: COc1cc(Cc2ccccc2)on1 | 1.402
aminomethyl: COc1cc(CN)on1 | 1.402
ethyl: CCc1cc(OC)no1 | 1.402
isopropyl: COc1cc(C(C)C)on1 | 1.403
chloro: COc1cc(Cl)on1 | 1.406
bromo: COc1cc(Br)on1 | 1.407
acetoxy: COc1cc(OC(C)=O)on1 | 1.409
mercapto: COc1cc(S)on1 | 1.410
methylthio: COc1cc(SC)on1 | 1.410
acetamido: COc1cc(NC(C)=O)on1 | 1.412
fluoro: COc1cc(F)on1 | 1.415
methoxy: COc1cc(OC)on1 | 1.415
amino: COc1cc(N)on1 | 1.416
dimethylamino: COc1cc(N(C)C)on1 | 1.417
hydroxy: COc1cc(O)on1 | 1.419